Bond lengths and angles, calculated (gas phase, atoms numbered as in the SMILES, hydrogens last)

COc1cc(C(=O)CC(F)(F)F)c(N)cn1

| bond | length (Å) |
| --- | --- |
| C1-O2 | 1.424 |
| O2-C3 | 1.351 |
| C3:C4 | 1.389 |
| C4:C5 | 1.395 |
| C5-C6 | 1.481 |
| C6=O7 | 1.217 |
| C6-C8 | 1.520 |
| C8-C9 | 1.507 |
| C9-F10 | 1.332 |
| C9-F11 | 1.344 |
| C9-F12 | 1.332 |
| C5:C13 | 1.414 |
| C13-N14 | 1.372 |
| C13:C15 | 1.400 |
| C15:N16 | 1.330 |
| N16:C3 | 1.324 |

| angle | value (degrees) |
| --- | --- |
| C1-O2-C3 | 116.0 |
| O2-C3-C4 | 117.2 |
| O2-C3-N16 | 119.9 |
| C4-C3-N16 | 122.8 |
| C3-C4-C5 | 119.5 |
| C4-C5-C6 | 120.6 |
| C4-C5-C13 | 118.3 |
| C6-C5-C13 | 121.0 |
| C5-C6-O7 | 122.3 |
| C5-C6-C8 | 117.3 |
| O7-C6-C8 | 120.4 |
| C6-C8-C9 | 114.0 |
| C8-C9-F10 | 112.5 |
| C8-C9-F11 | 109.2 |

N#Cc1ccc(C[C@H](CO)CC(=O)O)cc1

| bond | length (Å) |
| --- | --- |
| N1#C2 | 1.158 |
| C2-C3 | 1.434 |
| C3:C4 | 1.396 |
| C4:C5 | 1.387 |
| C5:C6 | 1.396 |
| C6-C7 | 1.503 |
| C7-C8 | 1.535 |
| C8-C9 | 1.532 |
| C9-O10 | 1.410 |
| C8-C11 | 1.536 |
| C11-C12 | 1.505 |
| C12=O13 | 1.209 |
| C12-O14 | 1.341 |
| C6:C15 | 1.396 |
| C15:C16 | 1.387 |
| C16:C3 | 1.396 |

| angle | value (degrees) |
| --- | --- |
| N1-C2-C3 | 179.8 |
| C2-C3-C4 | 120.1 |
| C2-C3-C16 | 119.9 |
| C4-C3-C16 | 120.1 |
| C3-C4-C5 | 119.8 |
| C4-C5-C6 | 120.7 |
| C5-C6-C7 | 120.9 |
| C5-C6-C15 | 118.9 |
| C7-C6-C15 | 120.2 |
| C6-C7-C8 | 112.8 |
| C7-C8-C9 | 112.3 |
| C7-C8-C11 | 110.9 |
| C9-C8-C11 | 114.6 |
| C8-C9-O10 | 114.8 |

C#C[C@H]1[C@H]2NC[C@@H]3CCCC[C@H]3[C@H]2[C@]1(F)CC(=O)c1nncs1

| bond | length (Å) |
| --- | --- |
| C1#C2 | 1.206 |
| C2-C3 | 1.448 |
| C3-C4 | 1.557 |
| C4-N5 | 1.443 |
| N5-C6 | 1.455 |
| C6-C7 | 1.519 |
| C7-C8 | 1.523 |
| C8-C9 | 1.527 |
| C9-C10 | 1.526 |
| C10-C11 | 1.526 |
| C11-C12 | 1.526 |
| C12-C13 | 1.519 |
| C13-C14 | 1.545 |
| C14-F15 | 1.382 |
| C14-C16 | 1.521 |
| C16-C17 | 1.508 |
| C17=O18 | 1.210 |
| C17-C19 | 1.488 |
| C19:N20 | 1.305 |
| N20:N21 | 1.363 |
| N21:C22 | 1.305 |
| C22:S23 | 1.710 |
| C14-C3 | 1.556 |
| S23:C19 | 1.716 |
| C13-C4 | 1.549 |
| C12-C7 | 1.530 |

| angle | value (degrees) |
| --- | --- |
| C1-C2-C3 | 179.2 |
| C2-C3-C4 | 119.7 |
| C2-C3-C14 | 118.9 |
| C4-C3-C14 | 88.5 |
| C3-C4-N5 | 111.5 |
| C3-C4-C13 | 87.7 |
| N5-C4-C13 | 110.7 |
| C4-N5-C6 | 114.0 |
| N5-C6-C7 | 108.5 |
| C6-C7-C8 | 113.4 |
| C6-C7-C12 | 109.3 |
| C8-C7-C12 | 109.5 |
| C7-C8-C9 | 110.7 |
| C8-C9-C10 | 111.5 |

C#C[C@H]1[C@H]2NC[C@@H]3CCCC[C@H]3[C@@H]2[C@@]1(F)CC(=O)c1nncs1

| bond | length (Å) |
| --- | --- |
| C1#C2 | 1.206 |
| C2-C3 | 1.451 |
| C3-C4 | 1.550 |
| C4-N5 | 1.437 |
| N5-C6 | 1.475 |
| C6-C7 | 1.545 |
| C7-C8 | 1.525 |
| C8-C9 | 1.525 |
| C9-C10 | 1.525 |
| C10-C11 | 1.525 |
| C11-C12 | 1.523 |
| C12-C13 | 1.513 |
| C13-C14 | 1.545 |
| C14-F15 | 1.388 |
| C14-C16 | 1.515 |
| C16-C17 | 1.505 |
| C17=O18 | 1.211 |
| C17-C19 | 1.489 |
| C19:N20 | 1.304 |
| N20:N21 | 1.363 |
| N21:C22 | 1.306 |
| C22:S23 | 1.710 |
| C14-C3 | 1.578 |
| S23:C19 | 1.718 |
| C13-C4 | 1.526 |
| C12-C7 | 1.550 |

| angle | value (degrees) |
| --- | --- |
| C1-C2-C3 | 177.8 |
| C2-C3-C4 | 113.7 |
| C2-C3-C14 | 113.9 |
| C4-C3-C14 | 85.2 |
| C3-C4-N5 | 127.2 |
| C3-C4-C13 | 89.4 |
| N5-C4-C13 | 116.3 |
| C4-N5-C6 | 105.0 |
| N5-C6-C7 | 116.9 |
| C6-C7-C8 | 110.1 |
| C6-C7-C12 | 114.1 |
| C8-C7-C12 | 110.5 |
| C7-C8-C9 | 111.6 |
| C8-C9-C10 | 111.1 |

C#C[C@H]1[C@H]2NC[C@@H]3CCCC[C@@H]3[C@H]2[C@@]1(F)CC(=O)c1nncs1

| bond | length (Å) |
| --- | --- |
| C1#C2 | 1.207 |
| C2-C3 | 1.453 |
| C3-C4 | 1.558 |
| C4-N5 | 1.442 |
| N5-C6 | 1.457 |
| C6-C7 | 1.552 |
| C7-C8 | 1.529 |
| C8-C9 | 1.522 |
| C9-C10 | 1.523 |
| C10-C11 | 1.525 |
| C11-C12 | 1.532 |
| C12-C13 | 1.523 |
| C13-C14 | 1.545 |
| C14-F15 | 1.393 |
| C14-C16 | 1.504 |
| C16-C17 | 1.508 |
| C17=O18 | 1.210 |
| C17-C19 | 1.489 |
| C19:N20 | 1.304 |
| N20:N21 | 1.364 |
| N21:C22 | 1.305 |
| C22:S23 | 1.710 |
| C14-C3 | 1.556 |
| S23:C19 | 1.719 |
| C13-C4 | 1.566 |
| C12-C7 | 1.543 |

| angle | value (degrees) |
| --- | --- |
| C1-C2-C3 | 177.8 |
| C2-C3-C4 | 114.6 |
| C2-C3-C14 | 114.1 |
| C4-C3-C14 | 88.4 |
| C3-C4-N5 | 116.8 |
| C3-C4-C13 | 89.6 |
| N5-C4-C13 | 117.0 |
| C4-N5-C6 | 109.8 |
| N5-C6-C7 | 115.0 |
| C6-C7-C8 | 110.1 |
| C6-C7-C12 | 111.7 |
| C8-C7-C12 | 112.0 |
| C7-C8-C9 | 112.7 |
| C8-C9-C10 | 110.1 |